Computed electron affinities of radicals (isolated molecules, 298.15 K, from a machine-learned potential, ±0.02 eV)

| radical | anion | electron affinity (eV) |
| --- | --- | --- |
| NC1C[N]CCO1 | NC1C[N-]CCO1 | 1.042 |
| [NH]C1CNCCO1 | [NH-]C1CNCCO1 | 1.481 |
| CSCOC(=O)[C](N)NC(C)=O | CSCOC(=O)[C-](N)NC(C)=O | 1.546 |
| CN(C)C(c1ccccc1)c1ccc([NH])cc1 | CN(C)C(c1ccccc1)c1ccc([NH-])cc1 | 1.755 |
| CC(=O)O[C](O)C(=O)CO | CC(=O)O[C-](O)C(=O)CO | 1.942 |
| CSCOC(=O)C([NH])NC(C)=O | CSCOC(=O)C([NH-])NC(C)=O | 2.016 |
| [CH2]C(=O)NC(N)C(=O)OCSC | [CH2-]C(=O)NC(N)C(=O)OCSC | 2.020 |
| [CH2]S(=O)C(CCCl)=NC | [CH2-]S(=O)C(CCCl)=NC | 2.169 |
| CC(=O)OC(O)C(=O)[CH]O | CC(=O)OC(O)C(=O)[CH-]O | 2.187 |
| [CH2]C(=O)OC(O)C(=O)CO | [CH2-]C(=O)OC(O)C(=O)CO | 2.654 |
| N#Cc1nc2ccc([O])cc2[nH]1 | N#Cc1nc2ccc([O-])cc2[nH]1 | 2.823 |
| CC#CC(=O)C=CC([O])CF | CC#CC(=O)C=CC([O-])CF | 2.891 |
| [NH]C(=O)c1ccc(C2CC2)cc1 | [NH-]C(=O)c1ccc(C2CC2)cc1 | 2.991 |
| [C]#CCCC(=NCF)OC | [C-]#CCCC(=NCF)OC | 3.212 |
| CSCOC(=O)C(N)[N]C(C)=O | CSCOC(=O)C(N)[N-]C(C)=O | 3.352 |
| N#CC1=Nc2ccc(O)cc2[N]1 | N#Cc1nc2ccc(O)cc2[n-]1 | 3.649 |